Calculated effects of one substituent (gas phase, 298.15 K, ±2 kJ/mol)

**Bond dissociation enthalpy**

substituent	molecule	product	bond dissociation enthalpy (kJ/mol)
chloro	CSCNC(=O)CCl	CSCNC(=O)[CH]Cl + [H]	389.5
amino	CSCNC(=O)CN	CSCNC(=O)[CH]N + [H]	345.9
tert-butyl	CSCNC(=O)CC(C)(C)C	CSCNC(=O)[CH]C(C)(C)C + [H]	397.4
acetoxy	CSCNC(=O)COC(C)=O	CSCNC(=O)[CH]OC(C)=O + [H]	390.2
hydroxymethyl	CSCNC(=O)CCO	CSCNC(=O)[CH]CO + [H]	401.4
acetyl	CSCNC(=O)CC(C)=O	CSCNC(=O)[CH]C(C)=O + [H]	379.7
carboxy	CSCNC(=O)CC(=O)O	CSCNC(=O)[CH]C(=O)O + [H]	388.0
vinyl	C=CCC(=O)NCSC	C=C[CH]C(=O)NCSC + [H]	344.2
isopropyl	CSCNC(=O)CC(C)C	CSCNC(=O)[CH]C(C)C + [H]	395.9
hydroxy	CSCNC(=O)CO	CSCNC(=O)[CH]O + [H]	354.2
bromo	CSCNC(=O)CBr	CSCNC(=O)[CH]Br + [H]	393.9
methoxycarbonyl	COC(=O)CC(=O)NCSC	COC(=O)[CH]C(=O)NCSC + [H]	388.1
isopropenyl	C=C(C)CC(=O)NCSC	C=C(C)[CH]C(=O)NCSC + [H]	359.9
acetamido	CSCNC(=O)CNC(C)=O	CSCNC(=O)[CH]NC(C)=O + [H]	355.9
aminomethyl	CSCNC(=O)CCN	CSCNC(=O)[CH]CN + [H]	401.5
mercapto	CSCNC(=O)CS	CSCNC(=O)[CH]S + [H]	357.6
trifluoromethyl	CSCNC(=O)CC(F)(F)F	CSCNC(=O)[CH]C(F)(F)F + [H]	420.4
ethyl	CCCC(=O)NCSC	CC[CH]C(=O)NCSC + [H]	394.7
benzyl	CSCNC(=O)CCc1ccccc1	CSCNC(=O)[CH]Cc1ccccc1 + [H]	398.6
dimethylamino	CSCNC(=O)CN(C)C	CSCNC(=O)[CH]N(C)C + [H]	374.7

substituent	molecule	product	bond dissociation enthalpy (kJ/mol)
acetamido	CC(=O)NCC(C)(C)S(C)(=O)=O	C[C](CNC(C)=O)S(C)(=O)=O + [CH3]	372.4
mercapto	CC(C)(CS)S(C)(=O)=O	[CH3] + C[C](CS)S(C)(=O)=O	357.7
H	CC(C)(C)S(C)(=O)=O	[CH3] + C[C](C)S(C)(=O)=O	366.9
bromo	CC(C)(CBr)S(C)(=O)=O	[CH3] + C[C](CBr)S(C)(=O)=O	353.8
dimethylamino	CN(C)CC(C)(C)S(C)(=O)=O	C[C](CN(C)C)S(C)(=O)=O + [CH3]	365.2
chloro	CC(C)(CCl)S(C)(=O)=O	[CH3] + C[C](CCl)S(C)(=O)=O	360.9
nitro	CC(C)(C[N+](=O)[O-])S(C)(=O)=O	[CH3] + C[C](C[N+](=O)[O-])S(C)(=O)=O	358.7
hydroxy	CC(C)(CO)S(C)(=O)=O	[CH3] + C[C](CO)S(C)(=O)=O	372.6
vinyl	C=CCC(C)(C)S(C)(=O)=O	C=CC[C](C)S(C)(=O)=O + [CH3]	363.5
methylthio	CSCC(C)(C)S(C)(=O)=O	CSC[C](C)S(C)(=O)=O + [CH3]	354.6
carbamoyl	CC(C)(CC(N)=O)S(C)(=O)=O	[CH3] + C[C](CC(N)=O)S(C)(=O)=O	358.8
cyano	CC(C)(CC#N)S(C)(=O)=O	[CH3] + C[C](CC#N)S(C)(=O)=O	373.8
isopropyl	CC(C)CC(C)(C)S(C)(=O)=O	C[C](CC(C)C)S(C)(=O)=O + [CH3]	349.8
cyclopropyl	CC(C)(CC1CC1)S(C)(=O)=O	[CH3] + C[C](CC1CC1)S(C)(=O)=O	359.9
formyl	CC(C)(CC=O)S(C)(=O)=O	[CH3] + C[C](CC=O)S(C)(=O)=O	359.2
acetoxy	CC(=O)OCC(C)(C)S(C)(=O)=O	C[C](COC(C)=O)S(C)(=O)=O + [CH3]	367.7
methylsulfonyl	CC(C)(CS(C)(=O)=O)S(C)(=O)=O	[CH3] + C[C](CS(C)(=O)=O)S(C)(=O)=O	348.0
hydroxymethyl	CC(C)(CCO)S(C)(=O)=O	[CH3] + C[C](CCO)S(C)(=O)=O	361.4
carboxy	CC(C)(CC(=O)O)S(C)(=O)=O	[CH3] + C[C](CC(=O)O)S(C)(=O)=O	360.0
methyl	CCC(C)(C)S(C)(=O)=O	CC[C](C)S(C)(=O)=O + [CH3]	362.0

**Deprotonation enthalpy**

substituent	molecule	product	deprotonation enthalpy (kJ/mol)
phenoxy	CC(C)C(C#N)COc1ccccc1	CC(C)[C-](C#N)COc1ccccc1	1512.7
vinyl	C=CCC(C#N)C(C)C	C=CC[C-](C#N)C(C)C	1554.9
formyl	CC(C)C(C#N)CC=O	CC(C)[C-](C#N)CC=O	1518.3
phenyl	CC(C)C(C#N)Cc1ccccc1	CC(C)[C-](C#N)Cc1ccccc1	1547.7
H	CC(C)C(C)C#N	C[C-](C#N)C(C)C	1571.7
propargyl	C#CCCC(C#N)C(C)C	C#CCC[C-](C#N)C(C)C	1550.8